**Tautomers (computed, gas phase, 298.15 K, ±0.7 kcal/mol)**

| tautomer A | tautomer B | ΔH (A to B) (kcal/mol) | ΔG (A to B) (kcal/mol) |
| --- | --- | --- | --- |
| NC(=O)c1cccc(C(O)=NCC(F)(F)F)c1 | NC(=O)c1cccc(C(=O)NCC(F)(F)F)c1 | -13.4 | -13.3 |
| N=C(O)c1cccc(C(O)=NCC(F)(F)F)c1 | NC(=O)c1cccc(C(=O)NCC(F)(F)F)c1 | -25.6 | -25.9 |
| N=C(O)c1cccc(C(=O)NCC(F)(F)F)c1 | NC(=O)c1cccc(C(=O)NCC(F)(F)F)c1 | -12.0 | -12.4 |